**Conformers (calculated, gas phase, atoms numbered as in the SMILES, hydrogens last, machine-learned potential, ±0.4 kJ/mol)**

CC(C)NCC(=O)O:

conformer: shape | relative energy (kJ/mol)
- 1: C1-C2-N4-C5 -172°; C2-N4-C5-C6 -100°; N4-C5-C6-O7 165°; C5-C6-O8-H19 5°; hydrogen bond O8-H···N4 1.94 Å | 0.00
- 2: C1-C2-N4-C5 -160°; C2-N4-C5-C6 71°; N4-C5-C6-O7 14°; C5-C6-O8-H19 -177° | 1.69
- 3: C1-C2-N4-C5 -72°; C2-N4-C5-C6 -90°; N4-C5-C6-O7 164°; C5-C6-O8-H19 3°; hydrogen bond O8-H···N4 1.91 Å | 2.48
- 4: C1-C2-N4-C5 -169°; C2-N4-C5-C6 155°; N4-C5-C6-O7 -19°; C5-C6-O8-H19 177° | 3.69

19
CC(C)NCC(=O)O conformer 1, 0.00 kJ/mol
C -2.139 0.395 0.638
C -0.632 0.528 0.534
C -0.235 1.389 -0.653
N -0.052 -0.817 0.413
C 1.403 -0.859 0.500
C 2.051 -0.955 -0.877
O 3.215 -0.743 -1.069
O 1.206 -1.334 -1.840
H -2.539 -0.067 -0.264
H -2.601 1.374 0.757
H -2.424 -0.217 1.494
H -0.254 1.008 1.448
H -0.618 0.962 -1.580
H 0.846 1.488 -0.745
H -0.649 2.390 -0.536
H -0.457 -1.412 1.122
H 1.832 0.003 1.015
H 1.714 -1.752 1.042
H 0.334 -1.380 -1.399

19
CC(C)NCC(=O)O conformer 2, 1.69 kJ/mol
C -0.247 1.751 -1.385
C -0.487 0.598 -0.429
C -1.787 0.793 0.334
N 0.641 0.538 0.508
C 0.785 -0.735 1.167
C 1.279 -1.849 0.265
O 1.763 -1.696 -0.825
O 1.151 -3.057 0.848
H -0.144 2.681 -0.826
H -1.079 1.855 -2.080
H 0.661 1.591 -1.967
H -0.554 -0.328 -1.017
H -1.753 1.732 0.886
H -1.970 -0.012 1.046
H -2.630 0.820 -0.356
H 1.492 0.723 -0.007
H 1.505 -0.659 1.985
H -0.155 -1.045 1.619
H 1.530 -3.700 0.235

19
CC(C)NCC(=O)O conformer 3, 2.48 kJ/mol
C -1.335 -0.063 1.406
C -0.684 -0.373 0.063
C -1.059 -1.764 -0.416
N 0.781 -0.260 0.095
C 1.277 1.106 0.177
C 1.478 1.692 -1.218
O 1.611 2.866 -1.422
O 1.521 0.769 -2.184
H -1.035 -0.806 2.147
H -2.420 -0.091 1.323
H -1.054 0.922 1.777
H -1.025 0.357 -0.675
H -0.676 -2.518 0.275
H -0.642 -1.963 -1.401
H -2.141 -1.876 -0.465
H 1.154 -0.826 0.846
H 0.634 1.791 0.732
H 2.254 1.114 0.659
H 1.364 -0.078 -1.720

19
CC(C)NCC(=O)O conformer 4, 3.69 kJ/mol
C -1.418 -1.789 0.697
C -0.192 -1.106 0.119
C 1.063 -1.512 0.873
N -0.386 0.337 0.202
C 0.590 1.107 -0.532
C 0.018 2.447 -0.906
O -1.154 2.715 -0.940
O 0.981 3.325 -1.242
H -1.316 -2.872 0.642
H -1.545 -1.502 1.740
H -2.318 -1.506 0.150
H -0.077 -1.419 -0.932
H 0.979 -1.209 1.917
H 1.199 -2.592 0.831
H 1.955 -1.049 0.453
H -1.306 0.588 -0.137
H 1.499 1.268 0.047
H 0.898 0.632 -1.478
H 0.530 4.137 -1.505

CCNCC(=O)O:

- 1: C1-C2-N3-C4 -179°; C2-N3-C4-C5 87°; N3-C4-C5-O6 -163°; C4-C5-O7-H16 -3°; hydrogen bond O7-H···N3 1.92 Å | 0.00
- 2: C1-C2-N3-C4 -175°; C2-N3-C4-C5 71°; N3-C4-C5-O6 15°; C4-C5-O7-H16 -177° | 0.43
- 3: C1-C2-N3-C4 -68°; C2-N3-C4-C5 101°; N3-C4-C5-O6 -166°; C4-C5-O7-H16 -5°; hydrogen bond O7-H···N3 1.93 Å | 2.43
- 4: C1-C2-N3-C4 -177°; C2-N3-C4-C5 -155°; N3-C4-C5-O6 -164°; C4-C5-O7-H16 -3°; hydrogen bond O7-H···N3 1.94 Å | 3.73
- 5: C1-C2-N3-C4 -78°; C2-N3-C4-C5 -71°; N3-C4-C5-O6 -14°; C4-C5-O7-H16 177° | 4.06

16
CCNCC(=O)O conformer 1, 0.00 kJ/mol
C 0.013 2.158 -0.707
C 0.587 0.842 -0.227
N -0.322 -0.261 -0.542
C 0.163 -1.551 -0.075
C -0.272 -1.802 1.365
O 0.231 -2.631 2.070
O -1.293 -1.030 1.755
H -0.956 2.344 -0.247
H -0.120 2.152 -1.789
H 0.679 2.982 -0.457
H 0.715 0.861 0.857
H 1.579 0.674 -0.662
H -0.501 -0.284 -1.536
H 1.249 -1.661 -0.122
H -0.279 -2.347 -0.674
H -1.471 -0.448 0.990

16
CCNCC(=O)O conformer 2, 0.43 kJ/mol
C 0.250 1.302 2.077
C -0.268 0.847 0.728
N -0.247 -0.611 0.648
C -0.629 -1.105 -0.650
C 0.390 -0.852 -1.743
O 1.537 -0.537 -1.562
O -0.127 -1.062 -2.969
H 1.292 1.009 2.206
H -0.333 0.853 2.879
H 0.195 2.385 2.167
H 0.321 1.315 -0.070
H -1.304 1.166 0.600
H 0.692 -0.933 0.855
H -1.580 -0.667 -0.952
H -0.781 -2.186 -0.615
H 0.593 -0.927 -3.598

16
CCNCC(=O)O conformer 3, 2.43 kJ/mol
C -1.730 0.018 0.137
C -0.694 0.542 1.115
N 0.613 0.739 0.479
C 1.262 -0.501 0.069
C 1.107 -0.756 -1.426
O 1.343 -1.815 -1.938
O 0.720 0.322 -2.115
H -1.861 0.704 -0.698
H -1.448 -0.955 -0.263
H -2.687 -0.098 0.643
H -0.613 -0.147 1.963
H -1.012 1.508 1.506
H 1.215 1.252 1.105
H 0.889 -1.379 0.599
H 2.334 -0.439 0.256
H 0.562 1.005 -1.432

16
CCNCC(=O)O conformer 4, 3.73 kJ/mol
C 0.728 0.061 -2.259
C 0.363 0.739 -0.955
N -0.187 -0.233 -0.011
C -0.624 0.353 1.250
C -0.594 -0.673 2.375
O -1.155 -0.514 3.423
O 0.147 -1.752 2.100
H -0.152 -0.376 -2.731
H 1.452 -0.733 -2.087
H 1.158 0.777 -2.957
H -0.339 1.561 -1.142
H 1.251 1.174 -0.495
H -0.968 -0.706 -0.450
H -1.616 0.806 1.225
H 0.083 1.135 1.531
H 0.455 -1.619 1.183